Bond lengths and angles, calculated (gas phase, atoms numbered as in the SMILES, hydrogens last)

C=C/C=C(\C(=O)CO)c1ccc(F)cc1:

{"bond": "C1=C2", "length_angstrom": 1.341}
{"bond": "C2-C3", "length_angstrom": 1.450}
{"bond": "C3=C4", "length_angstrom": 1.353}
{"bond": "C4-C5", "length_angstrom": 1.488}
{"bond": "C5=O6", "length_angstrom": 1.218}
{"bond": "C5-C7", "length_angstrom": 1.517}
{"bond": "C7-O8", "length_angstrom": 1.397}
{"bond": "C4-C9", "length_angstrom": 1.482}
{"bond": "C9:C10", "length_angstrom": 1.397}
{"bond": "C10:C11", "length_angstrom": 1.390}
{"bond": "C11:C12", "length_angstrom": 1.382}
{"bond": "C12-F13", "length_angstrom": 1.341}
{"bond": "C12:C14", "length_angstrom": 1.384}
{"bond": "C14:C15", "length_angstrom": 1.388}
{"bond": "C15:C9", "length_angstrom": 1.398}

{"angle": "C1-C2-C3", "value_degrees": 120.9}
{"angle": "C2-C3-C4", "value_degrees": 128.1}
{"angle": "C3-C4-C5", "value_degrees": 121.5}
{"angle": "C3-C4-C9", "value_degrees": 120.1}
{"angle": "C5-C4-C9", "value_degrees": 118.3}
{"angle": "C4-C5-O6", "value_degrees": 123.4}
{"angle": "C4-C5-C7", "value_degrees": 117.9}
{"angle": "O6-C5-C7", "value_degrees": 118.5}
{"angle": "C5-C7-O8", "value_degrees": 110.9}
{"angle": "C4-C9-C10", "value_degrees": 120.8}
{"angle": "C4-C9-C15", "value_degrees": 120.6}
{"angle": "C10-C9-C15", "value_degrees": 118.6}
{"angle": "C9-C10-C11", "value_degrees": 121.1}
{"angle": "C10-C11-C12", "value_degrees": 118.5}

C=C/C=C(\C(=O)CO)c1ccc(N)cc1:

{"bond": "C1=C2", "length_angstrom": 1.341}
{"bond": "C2-C3", "length_angstrom": 1.449}
{"bond": "C3=C4", "length_angstrom": 1.353}
{"bond": "C4-C5", "length_angstrom": 1.489}
{"bond": "C5=O6", "length_angstrom": 1.218}
{"bond": "C5-C7", "length_angstrom": 1.517}
{"bond": "C7-O8", "length_angstrom": 1.398}
{"bond": "C4-C9", "length_angstrom": 1.479}
{"bond": "C9:C10", "length_angstrom": 1.398}
{"bond": "C10:C11", "length_angstrom": 1.385}
{"bond": "C11:C12", "length_angstrom": 1.398}
{"bond": "C12-N13", "length_angstrom": 1.392}
{"bond": "C12:C14", "length_angstrom": 1.396}
{"bond": "C14:C15", "length_angstrom": 1.387}
{"bond": "C15:C9", "length_angstrom": 1.396}

{"angle": "C1-C2-C3", "value_degrees": 121.2}
{"angle": "C2-C3-C4", "value_degrees": 127.9}
{"angle": "C3-C4-C5", "value_degrees": 121.2}
{"angle": "C3-C4-C9", "value_degrees": 120.6}
{"angle": "C5-C4-C9", "value_degrees": 118.1}
{"angle": "C4-C5-O6", "value_degrees": 123.6}
{"angle": "C4-C5-C7", "value_degrees": 117.8}
{"angle": "O6-C5-C7", "value_degrees": 118.5}
{"angle": "C5-C7-O8", "value_degrees": 110.9}
{"angle": "C4-C9-C10", "value_degrees": 120.8}
{"angle": "C4-C9-C15", "value_degrees": 121.4}
{"angle": "C10-C9-C15", "value_degrees": 117.8}
{"angle": "C9-C10-C11", "value_degrees": 121.4}
{"angle": "C10-C11-C12", "value_degrees": 120.5}

C=C/C=C(/C(=O)COC)C(C)C:

{"bond": "C1=C2", "length_angstrom": 1.340}
{"bond": "C2-C3", "length_angstrom": 1.451}
{"bond": "C3=C4", "length_angstrom": 1.353}
{"bond": "C4-C5", "length_angstrom": 1.491}
{"bond": "C5=O6", "length_angstrom": 1.215}
{"bond": "C5-C7", "length_angstrom": 1.533}
{"bond": "C7-O8", "length_angstrom": 1.394}
{"bond": "O8-C9", "length_angstrom": 1.414}
{"bond": "C4-C10", "length_angstrom": 1.512}
{"bond": "C10-C11", "length_angstrom": 1.530}
{"bond": "C10-C12", "length_angstrom": 1.530}

{"angle": "C1-C2-C3", "value_degrees": 121.9}
{"angle": "C2-C3-C4", "value_degrees": 127.5}
{"angle": "C3-C4-C5", "value_degrees": 118.5}
{"angle": "C3-C4-C10", "value_degrees": 123.6}
{"angle": "C5-C4-C10", "value_degrees": 117.9}
{"angle": "C4-C5-O6", "value_degrees": 121.4}
{"angle": "C4-C5-C7", "value_degrees": 119.2}
{"angle": "O6-C5-C7", "value_degrees": 119.4}
{"angle": "C5-C7-O8", "value_degrees": 113.2}
{"angle": "C7-O8-C9", "value_degrees": 112.9}
{"angle": "C4-C10-C11", "value_degrees": 112.2}
{"angle": "C4-C10-C12", "value_degrees": 111.9}
{"angle": "C11-C10-C12", "value_degrees": 111.3}

C=C/C=C(/C(=O)COC)[Si](C)(C)C:

{"bond": "C1=C2", "length_angstrom": 1.340}
{"bond": "C2-C3", "length_angstrom": 1.450}
{"bond": "C3=C4", "length_angstrom": 1.356}
{"bond": "C4-C5", "length_angstrom": 1.485}
{"bond": "C5=O6", "length_angstrom": 1.221}
{"bond": "C5-C7", "length_angstrom": 1.532}
{"bond": "C7-O8", "length_angstrom": 1.406}
{"bond": "O8-C9", "length_angstrom": 1.413}
{"bond": "C4-Si10", "length_angstrom": 1.896}
{"bond": "Si10-C11", "length_angstrom": 1.868}
{"bond": "Si10-C12", "length_angstrom": 1.864}
{"bond": "Si10-C13", "length_angstrom": 1.874}

{"angle": "C1-C2-C3", "value_degrees": 121.5}
{"angle": "C2-C3-C4", "value_degrees": 127.5}
{"angle": "C3-C4-C5", "value_degrees": 116.9}
{"angle": "C3-C4-Si10", "value_degrees": 129.9}
{"angle": "C5-C4-Si10", "value_degrees": 113.1}
{"angle": "C4-C5-O6", "value_degrees": 120.6}
{"angle": "C4-C5-C7", "value_degrees": 121.5}
{"angle": "O6-C5-C7", "value_degrees": 117.9}
{"angle": "C5-C7-O8", "value_degrees": 115.0}
{"angle": "C7-O8-C9", "value_degrees": 111.5}
{"angle": "C4-Si10-C11", "value_degrees": 107.7}
{"angle": "C4-Si10-C12", "value_degrees": 109.6}
{"angle": "C4-Si10-C13", "value_degrees": 113.1}
{"angle": "C11-Si10-C12", "value_degrees": 111.5}

C=C/C=C(/C(=O)COC)c1ccco1:

{"bond": "C1=C2", "length_angstrom": 1.342}
{"bond": "C2-C3", "length_angstrom": 1.448}
{"bond": "C3=C4", "length_angstrom": 1.359}
{"bond": "C4-C5", "length_angstrom": 1.489}
{"bond": "C5=O6", "length_angstrom": 1.216}
{"bond": "C5-C7", "length_angstrom": 1.533}
{"bond": "C7-O8", "length_angstrom": 1.405}
{"bond": "O8-C9", "length_angstrom": 1.414}
{"bond": "C4-C10", "length_angstrom": 1.457}
{"bond": "C10:C11", "length_angstrom": 1.365}
{"bond": "C11:C12", "length_angstrom": 1.428}
{"bond": "C12:C13", "length_angstrom": 1.354}
{"bond": "C13:O14", "length_angstrom": 1.357}
{"bond": "O14:C10", "length_angstrom": 1.371}

{"angle": "C1-C2-C3", "value_degrees": 120.9}
{"angle": "C2-C3-C4", "value_degrees": 128.2}
{"angle": "C3-C4-C5", "value_degrees": 118.0}
{"angle": "C3-C4-C10", "value_degrees": 125.2}
{"angle": "C5-C4-C10", "value_degrees": 116.8}
{"angle": "C4-C5-O6", "value_degrees": 122.0}
{"angle": "C4-C5-C7", "value_degrees": 120.1}
{"angle": "O6-C5-C7", "value_degrees": 117.8}
{"angle": "C5-C7-O8", "value_degrees": 115.5}
{"angle": "C7-O8-C9", "value_degrees": 111.7}
{"angle": "C4-C10-C11", "value_degrees": 133.4}
{"angle": "C4-C10-O14", "value_degrees": 117.1}
{"angle": "C11-C10-O14", "value_degrees": 109.4}
{"angle": "C10-C11-C12", "value_degrees": 106.6}